One bond to hydrogen stretched or pressed, computed positions (Å) and forces (eV/Å, ±0.009). Atoms in the order of the SMILES, hydrogens last

molecule                         bond    relaxed length (Å)  length (Å)  force on H, away from its neighbour (eV/Å)  energy above the relaxed shape (eV)
CC(C)[C@H]1COC(=O)[C@@H]1C(=O)O  C5–H21  1.08                0.96        6.53                                        0.37

## CC(C)[C@H]1COC(=O)[C@@H]1C(=O)O

atom x y z Fx Fy Fz
C1 -1.37 -1.56 0.69 0.01 0.03 -0.05
C2 -0.03 -0.91 0.98 0.00 -0.02 0.01
C3 0.14 -0.69 2.48 -0.03 0.02 -0.02
C4 0.17 0.40 0.23 0.00 -0.03 -0.06
C5 1.57 0.98 0.45 -0.21 -4.47 -4.40
O6 1.99 1.61 -0.78 -0.02 0.00 -0.10
C7 1.22 1.21 -1.79 0.04 -0.01 -0.03
O8 1.41 1.54 -2.94 -0.01 0.00 0.02
C9 0.10 0.31 -1.29 -0.03 0.01 0.00
C10 -1.24 0.68 -1.92 0.06 0.01 -0.02
O11 -2.26 0.70 -1.28 -0.04 0.00 0.02
O12 -1.21 0.94 -3.23 -0.03 0.00 0.01
H13 -1.47 -2.49 1.25 -0.01 -0.03 0.02
H14 -1.50 -1.78 -0.37 0.00 0.00 0.02
H15 -2.19 -0.89 0.98 -0.01 0.01 0.01
H16 0.77 -1.59 0.64 -0.01 0.00 0.00
H17 0.03 -1.63 3.02 0.01 0.00 0.01
H18 -0.62 0.00 2.84 0.02 -0.01 0.00
H19 1.12 -0.28 2.73 0.00 0.00 0.01
H20 -0.58 1.12 0.56 0.01 0.00 0.01
H21 1.61 1.65 1.13 0.23 4.60 4.63
H22 2.30 0.20 0.68 -0.01 -0.08 -0.07
H23 0.33 -0.70 -1.65 0.00 -0.01 0.00
H24 -0.28 1.07 -3.50 0.02 0.00 0.00